Computed electron affinities of radicals (gas phase, 298.15 K, ±2 kJ/mol)

{"radical": "[CH2]C(=O)OCNC(=O)CBr", "anion": "[CH2-]C(=O)OCNC(=O)CBr", "electron_affinity_kj_per_mol": 218.2}
{"radical": "CC(=O)OC[N]C(=O)CBr", "anion": "CC(=O)OC[N-]C(=O)CBr", "electron_affinity_kj_per_mol": 329.4}
{"radical": "CC(=O)OCNC(=O)[CH]Br", "anion": "CC(=O)OCNC(=O)[CH-]Br", "electron_affinity_kj_per_mol": 201.5}
{"radical": "[CH2]C(=O)OCNC(=O)CC#N", "anion": "[CH2-]C(=O)OCNC(=O)CC#N", "electron_affinity_kj_per_mol": 234.1}
{"radical": "CC(=O)OC[N]C(=O)CC#N", "anion": "CC(=O)OC[N-]C(=O)CC#N", "electron_affinity_kj_per_mol": 354.0}
{"radical": "CC(=O)OCNC(=O)[CH]C#N", "anion": "CC(=O)OCNC(=O)[CH-]C#N", "electron_affinity_kj_per_mol": 278.4}
{"radical": "[CH2]C(=O)OCNC(=O)CC(C)(C)C", "anion": "[CH2-]C(=O)OCNC(=O)CC(C)(C)C", "electron_affinity_kj_per_mol": 220.7}
{"radical": "CC(=O)OC[N]C(=O)CC(C)(C)C", "anion": "CC(=O)OC[N-]C(=O)CC(C)(C)C", "electron_affinity_kj_per_mol": 301.6}
{"radical": "CC(=O)OCNC(=O)[CH]C(C)(C)C", "anion": "CC(=O)OCNC(=O)[CH-]C(C)(C)C", "electron_affinity_kj_per_mol": 177.5}
{"radical": "[CH2]C(=O)OCNC(=O)CC(F)(F)F", "anion": "[CH2-]C(=O)OCNC(=O)CC(F)(F)F", "electron_affinity_kj_per_mol": 228.8}
{"radical": "CC(=O)OC[N]C(=O)CC(F)(F)F", "anion": "CC(=O)OC[N-]C(=O)CC(F)(F)F", "electron_affinity_kj_per_mol": 338.9}
{"radical": "CC(=O)OCNC(=O)[CH]C(F)(F)F", "anion": "CC(=O)OCNC(=O)[CH-]C(F)(F)F", "electron_affinity_kj_per_mol": 265.0}